Calculated acidities (gas phase, 298.15 K, ±0.02 eV)

**CS(=O)(=O)c1cc(Cl)cc(CO)c1**

ion formed: atom; deprotonation enthalpy (eV)
CS(=O)(=O)c1cc(Cl)cc(C[O-])c1: O; 15.409
[CH2-]S(=O)(=O)c1cc(Cl)cc(CO)c1: C; 15.467

**CC(=O)ON1CCOC(S)C1**

CC(=O)ON1CCOC([S-])C1: S; 14.759
[CH2-]C(=O)ON1CCOC(S)C1: C; 15.841

**OCc1c[nH]c(O)n1**

[O-]c1nc(CO)c[nH]1: O; 14.667
OCc1c[n-]c(O)n1: N; 14.832
[O-]Cc1c[nH]c(O)n1: O; 16.291

**CCCNC(=O)C(N)N**

CCC[N-]C(=O)C(N)N: N; 15.422
CCCNC(=O)C([NH-])N: N; 16.290
CCCNC(=O)[C-](N)N: C; 16.426

**C=C(COC=C[N+](=O)[O-])S(C)(=O)=O**

C=C(COC=C[N+](=O)[O-])S([CH2-])(=O)=O: C; 15.274

**O=S(=O)(NCCO)c1cccc(C2CC2)c1**

O=S(=O)([N-]CCO)c1cccc(C2CC2)c1: N; 14.593